Isomers, calculated (isolated molecules, 298.15 K):

C12H23PS (±1 kJ/mol):

{"isomer": "CP(C)[C@@]12CCCCC[C@@H]1SCCC2", "delta_h_relative_to_the_lowest_isomer_listed_kj_per_mol": 0.0}
{"isomer": "CP(C)[C@@]12CCCCC[C@H]1SCCC2", "delta_h_relative_to_the_lowest_isomer_listed_kj_per_mol": 2.5}

C7H11BrO3 (±2 kJ/mol):

{"isomer": "CC(C)CC(=O)OC(=O)CBr", "delta_h_relative_to_the_lowest_isomer_listed_kj_per_mol": 0.0}
{"isomer": "CC(=O)C[C@@H](Br)COC(C)=O", "delta_h_relative_to_the_lowest_isomer_listed_kj_per_mol": 1.9}
{"isomer": "COC(=O)[C@@H]1CCC[C@@H](Br)O1", "delta_h_relative_to_the_lowest_isomer_listed_kj_per_mol": 43.3}

C6H14OP2 (±0.8 kJ/mol):

{"isomer": "CP(C)[C@@H]1O[C@H]1P(C)C", "delta_h_relative_to_the_lowest_isomer_listed_kj_per_mol": 0.0}
{"isomer": "CP(C)[C@@H]1O[C@@H]1P(C)C", "delta_h_relative_to_the_lowest_isomer_listed_kj_per_mol": 10.0}

C10H19N5S2 (±1.1 kJ/mol):

{"isomer": "CCS[C@@H]1CSCC[C@H]1N[C@H](N)c1cnn[nH]1", "delta_h_relative_to_the_lowest_isomer_listed_kj_per_mol": 0.0}
{"isomer": "CCS[C@@H]1CSCC[C@H]1N[C@@H](N)c1cnn[nH]1", "delta_h_relative_to_the_lowest_isomer_listed_kj_per_mol": 3.6}
{"isomer": "CCS[C@@H]1CSCC[C@@H]1N[C@H](N)c1cnn[nH]1", "delta_h_relative_to_the_lowest_isomer_listed_kj_per_mol": 4.0}
{"isomer": "CCS[C@@H]1CSCC[C@@H]1N[C@@H](N)c1cnn[nH]1", "delta_h_relative_to_the_lowest_isomer_listed_kj_per_mol": 4.3}

C6H11NO (±0.8 kJ/mol):

{"isomer": "CN(C)/C=C\\C=C/O", "delta_h_relative_to_the_lowest_isomer_listed_kj_per_mol": 0.0}
{"isomer": "CN(C)/C=C/C=C\\O", "delta_h_relative_to_the_lowest_isomer_listed_kj_per_mol": 11.5}
{"isomer": "CN(C)/C=C/C=C/O", "delta_h_relative_to_the_lowest_isomer_listed_kj_per_mol": 14.0}
{"isomer": "CN(C)/C=C\\C=C\\O", "delta_h_relative_to_the_lowest_isomer_listed_kj_per_mol": 27.8}

C10H11NO (±0.9 kJ/mol):

{"isomer": "c1ccc(N2C[C@@H]2[C@@H]2CO2)cc1", "delta_h_relative_to_the_lowest_isomer_listed_kj_per_mol": 0.0}
{"isomer": "c1ccc(N2C[C@@H]2[C@H]2CO2)cc1", "delta_h_relative_to_the_lowest_isomer_listed_kj_per_mol": 3.3}

C16H16O (±1.1 kJ/mol):

{"isomer": "C(=C\\c1ccco1)/c1cccc(C2CCC2)c1", "delta_h_relative_to_the_lowest_isomer_listed_kj_per_mol": 0.0}
{"isomer": "C(=C/c1ccco1)/c1cccc(C2CCC2)c1", "delta_h_relative_to_the_lowest_isomer_listed_kj_per_mol": 14.9}

C13H22BrNO3 (±1.2 kJ/mol):

{"isomer": "CC(=O)[C@@H]1[C@@H](CN)[C@@H]1O[C@]1(Br)C[C@@H](C)CCCO1", "delta_h_relative_to_the_lowest_isomer_listed_kj_per_mol": 0.0}
{"isomer": "CC(=O)[C@@H]1[C@@H](CN)[C@@H]1O[C@@]1(Br)C[C@H](C)CCCO1", "delta_h_relative_to_the_lowest_isomer_listed_kj_per_mol": 9.9}
{"isomer": "CC(=O)[C@@H]1[C@@H](CN)[C@H]1O[C@@]1(Br)C[C@@H](C)CCCO1", "delta_h_relative_to_the_lowest_isomer_listed_kj_per_mol": 12.3}
{"isomer": "CC(=O)[C@@H]1[C@H](CN)[C@@H]1O[C@@]1(Br)C[C@H](C)CCCO1", "delta_h_relative_to_the_lowest_isomer_listed_kj_per_mol": 17.2}